**Conformers, calculated (isolated molecules, atoms numbered as in the SMILES, hydrogens last, ±0.004 eV)**

C=Cc1cccc(F)c1C=O:

conformer: shape | energy above the lowest (eV)
1: C1-C2-C3-C4 35°; C7-C9-C10-O11 -173° | 0.000
2: C1-C2-C3-C4 -38°; C7-C9-C10-O11 -22° | 0.120

Cc1c(N(C)C)[nH]c2c1OCC2:

1: C2-C3-N4-C5 -76° | 0.000
2: C2-C3-N4-C5 74° | 0.006

O=C(O)CC(=S)OCC(F)(F)F:

1: O1-C2-O3-H13 0°; O1-C2-C4-C5 -2°; C2-C4-C5-S6 102°; C4-C5-O7-C8 176°; C5-O7-C8-C9 180° | 0.000
2: O1-C2-O3-H13 -1°; O1-C2-C4-C5 148°; C2-C4-C5-S6 121°; C4-C5-O7-C8 178°; C5-O7-C8-C9 -177° | 0.033
3: O1-C2-O3-H13 0°; O1-C2-C4-C5 1°; C2-C4-C5-S6 104°; C4-C5-O7-C8 176°; C5-O7-C8-C9 107° | 0.046
4: O1-C2-O3-H13 0°; O1-C2-C4-C5 -6°; C2-C4-C5-S6 108°; C4-C5-O7-C8 176°; C5-O7-C8-C9 -102° | 0.074
5: O1-C2-O3-H13 -1°; O1-C2-C4-C5 139°; C2-C4-C5-S6 127°; C4-C5-O7-C8 177°; C5-O7-C8-C9 -102° | 0.079

C=C[C@@H](O/C=C/F)SC:

1: C1-C2-C3-O4 -6°; C2-C3-O4-C5 -169°; C3-O4-C5-C6 141°; C2-C3-S8-C9 -60° | 0.000
2: C1-C2-C3-O4 -7°; C2-C3-O4-C5 -162°; C3-O4-C5-C6 -7°; C2-C3-S8-C9 -65° | 0.018
3: C1-C2-C3-O4 8°; C2-C3-O4-C5 70°; C3-O4-C5-C6 168°; C2-C3-S8-C9 175° | 0.059
4: C1-C2-C3-O4 121°; C2-C3-O4-C5 60°; C3-O4-C5-C6 -144°; C2-C3-S8-C9 179° | 0.071
5: C1-C2-C3-O4 -140°; C2-C3-O4-C5 66°; C3-O4-C5-C6 156°; C2-C3-S8-C9 176° | 0.073

C=C(/C=C\c1ccc(C)cc1)OC:

1: C1-C2-C3-C4 158°; C3-C4-C5-C6 145°; C1-C2-O12-C13 -5° | 0.000
2: C1-C2-C3-C4 -172°; C3-C4-C5-C6 -139°; C1-C2-O12-C13 2° | 0.000
3: C1-C2-C3-C4 43°; C3-C4-C5-C6 -141°; C1-C2-O12-C13 0° | 0.013
4: C1-C2-C3-C4 39°; C3-C4-C5-C6 44°; C1-C2-O12-C13 1° | 0.013
5: C1-C2-C3-C4 42°; C3-C4-C5-C6 46°; C1-C2-O12-C13 1° | 0.015

COC(=O)/C(O)=C/C(=O)COc1ccccc1:

1: C1-O2-C3-O4 0°; O2-C3-C5-O6 0°; C3-C5-O6-H21 180°; C5-C7-C8-O9 0°; C7-C8-C10-O11 -1°; hydrogen bond O6-H···O9 1.67 Å | 0.000
2: C1-O2-C3-O4 1°; O2-C3-C5-O6 -178°; C3-C5-O6-H21 180°; C5-C7-C8-O9 2°; C7-C8-C10-O11 21°; hydrogen bond O6-H···O9 1.69 Å | 0.001
3: C1-O2-C3-O4 0°; O2-C3-C5-O6 178°; C3-C5-O6-H21 180°; C5-C7-C8-O9 0°; C7-C8-C10-O11 1°; hydrogen bond O6-H···O9 1.68 Å | 0.029
4: C1-O2-C3-O4 0°; O2-C3-C5-O6 0°; C3-C5-O6-H21 -180°; C5-C7-C8-O9 0°; C7-C8-C10-O11 -178°; hydrogen bond O6-H···O9 1.70 Å | 0.054